## Enthalpies of isomers of C6H11F3N2O, calculated (isolated molecules, 298.15 K, machine-learned potential, ±2 kJ/mol)

isomer: enthalpy above the lowest of these (kJ/mol)
CON1CCN(C(F)(F)F)CC1: 267
CCCNC(=O)NCC(F)(F)F: 0
CN(C)CNC(=O)CC(F)(F)F: 68
CN(/C=C/OC(F)(F)F)CCN: 193
FC(F)(F)OC1NCCCCN1: 94
C/N=C(\CN(C)C)OC(F)(F)F: 175
C/N=C(\COC(F)(F)F)N(C)C: 168
OCN1CCN(C(F)(F)F)CC1: 113